Calculated tautomers (isolated molecules, 298.15 K, ±1.5 kJ/mol)

tautomer A: tautomer B | ΔH (A to B) (kJ/mol) | ΔG (A to B) (kJ/mol)
- CC(=O)OOCc1cccs1: C=C(O)OOCc1cccs1 | 97.7 | 99.8
- CCCC(=O)OOC: CCC=C(O)OOC | 94.0 | 90.8
- CCCOOC(C)=O: C=C(O)OOCCC | 104.2 | 105.6